Computed reaction thermochemistry (isolated molecules, 298.15 K, machine-learned potential, ±0.6 kcal/mol)

| reaction | type | ΔH (kcal/mol) | ΔG (kcal/mol) | log10 K |
| --- | --- | --- | --- | --- |
| CSC1CN1C1CC1 + hydrogen, [H][H] = CSC1CN1C(C)C | opening of the three-membered ring with hydrogen | -40.4 | -32.2 | 23.6 |
| CSC1CN1C1CC1 + hydrogen peroxide, OO = CS(=O)C1CN1C1CC1 + water, O | oxidation of the sulfur atom with hydrogen peroxide | -51.2 | -49.4 | 36.2 |
| CSC1CN1C1CC1 + chlorine, ClCl = CSC1C(Cl)N1C1CC1 + hydrogen chloride, Cl | chlorination of a saturated carbon | -29.3 | -28.8 | 21.1 |
| CSC1CN1C1CC1 + chlorine, ClCl = ClCSC1CN1C1CC1 + hydrogen chloride, Cl | chlorination of a saturated carbon | -28.1 | -27.3 | 20.0 |